## Conformers of NC[C@H]1C=C[C@@H](c2ccco2)C=C1 (computed, gas phase, atoms numbered as in the SMILES, hydrogens last, ±0.004 eV)

conformer  shape                                                  relative energy (eV)
1          H14-N1-C2-C3 57°; N1-C2-C3-C4 -62°; C5-C6-C7-C8 -117°  0.000
2          H14-N1-C2-C3 -173°; N1-C2-C3-C4 -60°; C5-C6-C7-C8 31°  0.055
3          H14-N1-C2-C3 59°; N1-C2-C3-C4 -62°; C5-C6-C7-C8 63°    0.056
4          H14-N1-C2-C3 75°; N1-C2-C3-C4 176°; C5-C6-C7-C8 -117°  0.084